Computed enthalpies of isomers of C4H6FNO3 (isolated molecules, 298.15 K, ±0.008 eV):

| isomer | relative enthalpy (eV) |
| --- | --- |
| O=C(O)C/C(CF)=N/O | 0.000 |
| O=C(O)C/C(CF)=N\O | 0.007 |